# Isomers, calculated (isolated molecules, 298.15 K, ±0.013 eV)

## C15H22BrNO2S

{"isomer": "CS(=O)(=O)c1cc(Br)cc(NC[C@@H]2CC[C@@H](C)CC2)c1", "enthalpy_above_the_lowest_of_these_ev": 0.000}
{"isomer": "CS(=O)(=O)c1cc(Br)cc(NC[C@@H]2CC[C@H](C)CC2)c1", "enthalpy_above_the_lowest_of_these_ev": 0.086}

## C14H19N3O

{"isomer": "O[C@H](c1c[nH]c2cnccc12)[C@@H]1CCCCNC1", "enthalpy_above_the_lowest_of_these_ev": 0.000}
{"isomer": "O[C@H](c1c[nH]c2cnccc12)[C@H]1CCCCNC1", "enthalpy_above_the_lowest_of_these_ev": 0.027}

## C15H26O4S2

{"isomer": "C#C[C@]1(S(C)(=O)=O)[C@H](CCO)CC[C@H](OC)[C@@H](C)[C@H]1SC", "enthalpy_above_the_lowest_of_these_ev": 0.000}
{"isomer": "C#C[C@]1(S(C)(=O)=O)[C@H](CCO)CC[C@H](OC)[C@H](C)[C@@H]1SC", "enthalpy_above_the_lowest_of_these_ev": 0.175}
{"isomer": "C#C[C@]1(S(C)(=O)=O)[C@@H](CCO)CC[C@H](OC)[C@H](C)[C@H]1SC", "enthalpy_above_the_lowest_of_these_ev": 0.246}
{"isomer": "C#C[C@]1(S(C)(=O)=O)[C@H](CCO)CC[C@@H](OC)[C@@H](C)[C@H]1SC", "enthalpy_above_the_lowest_of_these_ev": 0.417}

## C16H18O

{"isomer": "CC#C[C@H]1CCC=C[C@@H]1c1ccc(OC)cc1", "enthalpy_above_the_lowest_of_these_ev": 0.000}
{"isomer": "CC#C[C@H]1CCC=C[C@H]1c1ccc(OC)cc1", "enthalpy_above_the_lowest_of_these_ev": 0.026}